## Proton affinities (computed, gas phase, 298.15 K, machine-learned potential, ±2 kJ/mol)

### CC(=O)OCSCCl

| ion formed | atom | proton affinity (kJ/mol) |
| --- | --- | --- |
| CC(=[OH+])OCSCCl | O | 826 |
| CC(=O)OC[SH+]CCl | S | 794 |
| CC(=O)[OH+]CSCCl | O | 770 |

### C=C(C)C(O)C(O)CCCO

| ion formed | atom | proton affinity (kJ/mol) |
| --- | --- | --- |
| C=C(C)C(O)C(O)CCC[OH2+] | O | 917 |
| C=C(C)C(O)C([OH2+])CCCO | O | 908 |
| C=C(C)C([OH2+])C(O)CCCO | O | 892 |

### NC(=O)COC(=O)C[N+](=O)[O-]

| ion formed | atom | proton affinity (kJ/mol) |
| --- | --- | --- |
| NC(=[OH+])COC(=O)C[N+](=O)[O-] | O | 867 |